Conformers, calculated (gas phase, atoms numbered as in the SMILES, hydrogens last, from a machine-learned potential, ±0.4 kJ/mol):

CC(=O)[C@@H](Br)NC(=O)c1ccccc1

conformer  shape                                                                    ΔE (kJ/mol)
1          C1-C2-C4-Br5 76°; C2-C4-N6-C7 158°; C4-N6-C7-O8 -3°; N6-C7-C9-C10 -19°   0.00
2          C1-C2-C4-Br5 77°; C2-C4-N6-C7 137°; C4-N6-C7-O8 -164°; N6-C7-C9-C10 44°  18.84
3          C1-C2-C4-Br5 78°; C2-C4-N6-C7 179°; C4-N6-C7-O8 149°; N6-C7-C9-C10 138°  19.30
4          C1-C2-C4-Br5 -89°; C2-C4-N6-C7 65°; C4-N6-C7-O8 -1°; N6-C7-C9-C10 163°   23.07

CC(=O)[C@@H](C)NC(=O)c1ccccc1

conformer  shape                                                                   ΔE (kJ/mol)
1          C1-C2-C4-C5 57°; C2-C4-N6-C7 158°; C4-N6-C7-O8 5°; N6-C7-C9-C10 -17°    0.00
2          C1-C2-C4-C5 95°; C2-C4-N6-C7 64°; C4-N6-C7-O8 9°; N6-C7-C9-C10 162°     7.17
3          C1-C2-C4-C5 88°; C2-C4-N6-C7 90°; C4-N6-C7-O8 10°; N6-C7-C9-C10 163°    9.16
4          C1-C2-C4-C5 -168°; C2-C4-N6-C7 98°; C4-N6-C7-O8 -5°; N6-C7-C9-C10 156°  10.52
5          C1-C2-C4-C5 -162°; C2-C4-N6-C7 -57°; C4-N6-C7-O8 6°; N6-C7-C9-C10 23°   15.06